**Bond strengths (computed, gas phase, 298.15 K, from a machine-learned potential, ±0.4 kcal/mol)**

C#Cc1noc(C)n1:

bond: radicals formed, bond dissociation enthalpy (kcal/mol)
- C-H: C#Cc1noc([CH2])n1 + [H] (hydrogen atom), 93.7
- C-C: C#Cc1n[c]on1 + [CH3] (methyl radical), 115.2
- C-H: [C]#Cc1noc(C)n1 + [H] (hydrogen atom), 134.4
- C-C: [C]#C + Cc1n[c]no1, 142.4

COC(=O)C1CCC1=O:

- C-C: CO[C]=O + O=C1[CH]CC1, 86.2
- C-O: [CH3] (methyl radical) + [O]C(=O)C1CCC1=O, 89.0
- C-H: COC(=O)[C]1CCC1=O + [H] (hydrogen atom), 91.9
- C-H: COC(=O)C1C[CH]C1=O + [H] (hydrogen atom), 93.3
- C-H: [CH2]OC(=O)C1CCC1=O + [H] (hydrogen atom), 99.8
- C-O: C[O] (methoxy radical) + O=[C]C1CCC1=O, 100.7
- C-H: COC(=O)C1[CH]CC1=O + [H] (hydrogen atom), 102.3

CCN=CCSC:

- C-S: [CH2]C=NCC + C[S], 63.0
- C-S: CCN=CC[S] + [CH3] (methyl radical), 75.0
- C-N: [CH2]C (ethyl radical) + CSCC=[N], 75.7
- C-C: [CH3] (methyl radical) + [CH2]N=CCSC, 78.5
- C-C: [CH]=NCC + [CH2]SC, 83.4
- C-H: CCN=C[CH]SC + [H] (hydrogen atom), 84.3
- C-H: C[CH]N=CCSC + [H] (hydrogen atom), 85.6
- C-H: [CH2]SCC=NCC + [H] (hydrogen atom), 94.1
- C-H: CCN=[C]CSC + [H] (hydrogen atom), 98.1
- C-H: [CH2]CN=CCSC + [H] (hydrogen atom), 102.3

CC(CO)CCl:

- C-C: C[CH]CCl + [CH2]O, 84.7
- C-Cl: [CH2]C(C)CO + [Cl] (chlorine atom), 85.7
- C-C: C[CH]CO + [CH2]Cl, 88.4
- C-C: [CH3] (methyl radical) + OC[CH]CCl, 89.2
- C-O: [CH2]C(C)CCl + [OH] (hydroxyl radical), 95.0
- C-H: CC([CH]O)CCl + [H] (hydrogen atom), 95.2
- C-H: C[C](CO)CCl + [H] (hydrogen atom), 95.9
- C-H: CC([CH]Cl)CO + [H] (hydrogen atom), 98.7
- C-H: [CH2]C(CO)CCl + [H] (hydrogen atom), 102.2
- O-H: CC(C[O])CCl + [H] (hydrogen atom), 105.1

CC(C)(C)C1C=C1:

- C-C: [CH3] (methyl radical) + C[C](C)C1C=C1, 84.6
- C-C: C[C](C)C (tert-butyl radical) + [CH]1C=C1, 87.9
- C-H: CC(C)(C)[C]1C=C1 + [H] (hydrogen atom), 99.3
- C-H: [CH2]C(C)(C)C1C=C1 + [H] (hydrogen atom), 102.3
- C-H: CC(C)(C)C1[C]=C1 + [H] (hydrogen atom), 107.6

NC(=O)C1OC1CF:

- C-C: N[C]=O + FCC1[CH]O1, 92.5
- C-C: NC(=O)C1[CH]O1 + [CH2]F, 96.5
- C-H: NC(=O)C1OC1[CH]F + [H] (hydrogen atom), 97.9
- C-H: NC(=O)[C]1OC1CF + [H] (hydrogen atom), 101.5
- C-N: [NH2] (amino radical) + O=[C]C1OC1CF, 102.6
- C-H: NC(=O)C1O[C]1CF + [H] (hydrogen atom), 103.4
- C-F: [CH2]C1OC1C(N)=O + [F] (fluorine atom), 107.4
- N-H: [NH]C(=O)C1OC1CF + [H] (hydrogen atom), 114.7